# Computed reaction enthalpies from bond strengths (gas phase, 298.15 K, bond dissociation enthalpies in kcal/mol, from a machine-learned potential, ±0.5 kcal/mol)

CCCNCC + chlorine, ClCl → CCNCl + CCCCl; broken N-C in CCCNCC 82.3, Cl-Cl in chlorine, ClCl 57.8; formed N-Cl in CCNCl 59.7, C-Cl in CCCCl 85.1; ΔH 140.1 - 144.8 = -4.7 kcal/mol